A relaxed molecule: calculated positions (Å); atoms in the order of the SMILES, hydrogens last

CC(=O)OCC(=O)OCCF:

Bonds of each atom but hydrogen, with their lengths:
C1: C2 1.496, H12 1.087, H13 1.083, H14 1.086
C2: C1 1.496, O3 1.201, O4 1.356
O3: C2 1.201
O4: C2 1.356, C5 1.413
C5: O4 1.413, C6 1.513, H15 1.088, H16 1.086
C6: C5 1.513, O7 1.200, O8 1.340
O7: C6 1.200
O8: C6 1.340, C9 1.434
C9: O8 1.434, C10 1.503, H17 1.089, H18 1.087
C10: C9 1.503, F11 1.385, H19 1.090, H20 1.087
F11: C10 1.385

Angles: C1–C2–O3 126°, C1–C2–O4 111°, O3–C2–O4 123°, C2–O4–C5 114°, O4–C5–C6 111°, C5–C6–O7 125°, C5–C6–O8 110°, O7–C6–O8 125°, C6–O8–C9 115°, O8–C9–C10 112°, C9–C10–F11 110°

C1: at (1.175, 2.700, -2.447)
C2: at (1.371, 1.569, -1.487)
O3: at (1.885, 0.510, -1.727)
O4: at (0.890, 1.890, -0.260)
C5: at (0.960, 0.836, 0.679)
C6: at (-0.058, -0.237, 0.362)
O7: at (-0.907, -0.163, -0.483)
O8: at (0.117, -1.278, 1.188)
C9: at (-0.794, -2.369, 0.999)
C10: at (-2.120, -2.115, 1.659)
F11: at (-1.960, -2.060, 3.034)
H12: at (0.113, 2.915, -2.534)
H13: at (1.583, 2.425, -3.412)
H14: at (1.666, 3.592, -2.068)
H15: at (1.951, 0.388, 0.704)
H16: at (0.729, 1.268, 1.648)
H17: at (-0.943, -2.540, -0.066)
H18: at (-0.304, -3.226, 1.454)
H19: at (-2.803, -2.933, 1.429)
H20: at (-2.551, -1.173, 1.329)